**Reaction enthalpies from bond strengths, computed (gas phase, 298.15 K, bond dissociation enthalpies in kJ/mol, ±2 kJ/mol)**

N#CCOC(=O)CS + chlorine, ClCl → hydrogen chloride, Cl + N#CC(Cl)OC(=O)CS
Broken: H-C in N#CCOC(=O)CS 379, Cl-Cl in chlorine, ClCl 242
Formed: H-Cl in hydrogen chloride, Cl 431, C-Cl in N#CC(Cl)OC(=O)CS 289
ΔH = 621 - 720 = -99 kJ/mol